# Enthalpies of isomers of C14H22N6O2SSi (calculated, isolated molecules, 298.15 K, ±1.4 kJ/mol)

{"isomer": "C[Si](C)(C)N([C@H]1Cc2c(CO)ncnc2N1)[C@@H](CO)c1cnns1", "delta_h_relative_to_the_lowest_isomer_listed_kj_per_mol": 0.0}
{"isomer": "C[Si](C)(C)N([C@H]1Cc2c(CO)ncnc2N1)[C@H](CO)c1cnns1", "delta_h_relative_to_the_lowest_isomer_listed_kj_per_mol": 0.3}